Enthalpies of isomers of C5H8ClFO (calculated, isolated molecules, 298.15 K, ±1.5 kJ/mol)

| isomer | relative enthalpy (kJ/mol) |
| --- | --- |
| CC(=O)CC[C@@H](F)Cl | 0 |
| CC(=O)C[C@@H](F)CCl | 5 |
| CC(=O)C[C@@H](Cl)CF | 12 |
| CC(=O)[C@@H](Cl)CCF | 17 |
| O=CC[C@@H](Cl)CCF | 40 |
| FCC[C@@H](Cl)[C@@H]1CO1 | 131 |